One bond to hydrogen stretched or pressed: calculated positions (pm) and forces (nN, ±0.014); atoms in the order of the SMILES, hydrogens last

molecule,bond,relaxed length (pm),length (pm),"force on H, away from its neighbour (nN)",energy above the relaxed shape (zJ)
COC(=O)[C@@H]1C(=O)N[C@@H]1CC(=O)O,O13–H22,96.6,88.8,8.234,29

COC(=O)[C@@H]1C(=O)N[C@@H]1CC(=O)O:

atom,x (pm),y (pm),z (pm),Fx (nN),Fy (nN),Fz (nN)
C1,248.3,285.7,14.2,-0.078,0.030,0.001
O2,226.9,147.4,45.3,-0.004,-0.037,-0.006
C3,120.0,93.1,-14.3,0.079,-0.021,0.073
O4,44.6,154.5,-85.5,-0.056,0.028,-0.047
C5,109.8,-53.3,17.0,-0.037,0.010,-0.035
C6,115.3,-144.9,-108.7,0.098,-0.011,-0.057
O7,197.3,-166.6,-193.5,-0.060,0.019,0.059
N8,-9.3,-192.9,-82.8,-0.062,-0.064,-0.030
C9,-30.7,-116.5,39.9,0.009,0.032,0.008
C10,-153.3,-28.1,38.7,0.008,-0.027,0.018
C11,-277.8,-111.7,31.3,0.273,0.137,0.009
O12,-280.8,-230.7,12.5,-0.067,0.030,0.005
O13,-389.0,-37.8,46.7,6.294,4.877,0.685
H14,263.5,298.1,-92.6,0.001,-0.008,0.004
H15,336.9,314.3,69.5,0.033,0.007,0.004
H16,162.5,344.9,45.3,0.030,-0.012,-0.018
H17,183.3,-81.9,91.5,0.024,-0.002,0.024
H18,-62.4,-268.8,-122.3,0.032,0.046,0.013
H19,-31.4,-180.2,128.4,0.001,-0.014,0.006
H20,-158.1,34.1,128.2,-0.005,-0.012,-0.019
H21,-151.8,39.4,-46.7,-0.010,0.001,0.001
H22,-457.7,-93.5,38.9,-6.502,-5.007,-0.699